Computed isomers of C8H15N (isolated molecules, 298.15 K, ±0.19 kcal/mol):

isomer	relative enthalpy (kcal/mol)
C1CC[C@H]2C[C@H]2CNC1	0.0
C1CC[C@H]2C[C@@H]2CNC1	5.1